Computed bonds broken and formed (gas phase, 298.15 K, bond dissociation enthalpies in kcal/mol, ±0.5 kcal/mol)

COC(=O)c1ccc(OC)s1 + hydrogen ([H][H]) -> methane (C) + COc1ccc(C(=O)O)s1
Broken: C-O in COC(=O)c1ccc(OC)s1 88.2, H-H in hydrogen ([H][H]) 104.1
Formed: C-H in methane (C) 104.7, O-H in COc1ccc(C(=O)O)s1 110.0
ΔH = 192.3 - 214.7 = -22.4 kcal/mol